Enthalpies of isomers (computed, gas phase, 298.15 K)

**C7H15N3O3S (±0.03 eV)**

| isomer | relative enthalpy (eV) |
| --- | --- |
| NC(=O)[C@H]1CC[C@@H](S(N)(=O)=O)C[C@H]1N | 0.000 |
| NC(=O)N1CCC[C@H](S(N)(=O)=O)CC1 | 0.261 |
| CCN1[C@H](C(N)=O)CC[C@@H]1S(N)(=O)=O | 0.515 |
| NS(=O)(=O)[C@]12CNCO[C@@H]1CCCN2 | 1.519 |
| CC(=O)NN1CCN(S(C)(=O)=O)CC1 | 1.911 |
| CS(=O)(=O)[C@]12CCN[C@H]1CO[C@H]2NN | 2.589 |

**C5H8ClNO3 (±0.009 eV)**

| isomer | relative enthalpy (eV) |
| --- | --- |
| O=C(O)[C@H](NCCl)[C@@H]1CO1 | 0.000 |
| O=C(O)[C@H](NCCl)[C@H]1CO1 | 0.018 |

**C11H15NO4 (±0.03 eV)**

| isomer | relative enthalpy (eV) |
| --- | --- |
| COc1ccc(C[C@](N)(O)CC(=O)O)cc1 | 0.000 |
| CCOC(=O)[C@H]1[C@H](C(=O)OC)CC[C@H]1C#N | 0.153 |
| COC(=O)C[C@](O)(OC)c1ccc(N)cc1 | 0.302 |
| COC(CC(=O)O)(Cc1ccncc1)OC | 0.788 |
| CC(C)CC(O)(O)c1ccc([N+](=O)[O-])cc1 | 2.800 |
| CC[C@H](Oc1ccc(C)cc1OC)[N+](=O)[O-] | 3.769 |